# Geometry and vibrations, computed (gas phase, Å, at the energy minimum)

## COc1ccc(C[C@H](Cl)C(C)C)cc1, C12H17ClO

Frequencies (harmonic, cm-1): 29, 42, 61, 86, 98, 159, 205, 208, 224, 231, 254, 262, 277, 341, 366, 392, 424, 452, 491, 523, 533, 561, 647, 701, 732, 769, 814, 825, 841, 863, 921, 933, 950, 974, 978, 992, 1031, 1082, 1090, 1105, 1120, 1141, 1183, 1196, 1207, 1214, 1220, 1234, 1258, 1288, 1334, 1337, 1341, 1356, 1373, 1388, 1408, 1424, 1453, 1480, 1489, 1496, 1502, 1507, 1514, 1518, 1519, 1555, 1629, 1665, 3021, 3025, 3035, 3042, 3056, 3076, 3089, 3107, 3110, 3116, 3120, 3124, 3159, 3167, 3173, 3205, 3219
Zero-point energy: 7.232 eV
Entropy at 298.15 K (vibrations below 60 cm^-1 counted as 60): 508.0 J/(mol K)
Rotational constants (GHz): 1.374, 0.262, 0.249

31
COc1ccc(C[C@H](Cl)C(C)C)cc1 C12H17ClO
H -1.177 0.940 3.362
C 2.335 0.309 -0.396
C 2.877 -2.141 -0.584
H -1.135 0.818 -1.566
C 1.601 -1.032 -2.438
H 1.783 2.356 -0.172
C 1.882 -1.043 -0.941
C -1.150 0.911 2.283
H 1.276 -2.021 -2.759
H 1.124 1.606 -1.612
H -4.528 -0.858 1.086
C -4.619 0.050 1.685
H -3.205 0.325 -0.359
H 2.501 -0.774 -2.996
H 0.944 -1.251 -0.416
C 1.324 1.443 -0.553
H 0.907 1.447 2.136
H -5.367 -0.099 2.456
O -3.413 0.341 2.362
H 2.583 0.193 0.659
H 3.824 -1.985 -1.099
H -4.920 0.879 1.042
Cl 3.882 0.831 -1.165
H 3.073 -2.162 0.488
C 0.044 1.161 0.186
C -1.130 0.844 -0.483
C 0.010 1.191 1.585
C -2.322 0.594 1.591
H 0.819 -0.323 -2.706
C -2.313 0.562 0.201
H 2.488 -3.115 -0.877

## COc1ccc(C[C@H](Cl)C2CC2)cc1, C12H15ClO

Frequencies (harmonic, cm-1): 36, 40, 53, 90, 106, 154, 192, 203, 242, 264, 282, 339, 364, 387, 424, 451, 477, 534, 556, 647, 720, 737, 765, 796, 819, 826, 839, 844, 868, 930, 946, 956, 976, 981, 1031, 1056, 1074, 1079, 1083, 1125, 1132, 1148, 1183, 1195, 1198, 1213, 1216, 1225, 1235, 1268, 1289, 1318, 1336, 1344, 1363, 1435, 1454, 1475, 1480, 1491, 1506, 1518, 1518, 1555, 1630, 1666, 3021, 3051, 3074, 3089, 3104, 3144, 3148, 3157, 3161, 3167, 3173, 3205, 3218, 3231, 3243
Zero-point energy: 6.625 eV
Entropy at 298.15 K (vibrations below 60 cm^-1 counted as 60): 491.1 J/(mol K)
Rotational constants (GHz): 1.386, 0.284, 0.261

29
COc1ccc(C[C@H](Cl)C2CC2)cc1 C12H15ClO
H 0.369 -1.333 -4.153
H 1.629 -1.372 3.489
C -0.825 0.889 0.265
C -0.005 1.090 -0.836
H -0.418 -0.185 2.748
H 2.544 -0.781 0.575
H -2.513 -0.224 0.995
C 0.144 0.732 2.569
H 0.799 1.812 -0.777
H -2.843 -1.496 -1.103
C 1.782 -0.835 1.338
H -1.549 1.909 2.003
C -0.596 1.611 1.565
C 1.545 0.397 2.169
H -1.063 -1.735 -5.126
O -1.482 -1.304 -3.214
C -2.047 -0.771 -1.013
C -1.853 -0.054 0.154
C 2.210 -0.802 2.778
C -0.675 -1.081 -4.353
H -0.014 2.520 1.402
C -1.211 -0.557 -2.110
C -0.185 0.379 -2.023
H 0.473 0.565 -2.858
H 3.263 -0.737 2.999
H 2.172 1.256 1.967
H -0.740 -0.044 -4.686
Cl 0.167 1.584 4.162
H 0.921 -1.432 1.075